Distorted molecules: calculated positions (Å) and forces (eV/Å, ±0.009); atoms in the order of the SMILES, hydrogens last

## CCCC(=O)N(C)CN(C)C

Energy above the relaxed shape: 7.76 eV

29
positions, forces
C -0.35 3.35 2.04 -1.27 1.19 -1.02
C 0.11 3.29 0.50 -18.87 -0.88 3.05
C -0.75 1.99 -0.08 1.99 4.57 -4.44
C 0.16 0.84 0.18 -7.27 -3.25 -1.53
O 1.19 1.00 0.73 2.84 -0.91 0.89
N -0.60 -0.43 -0.14 4.41 2.97 2.21
C -1.93 -0.46 -0.93 4.17 -1.48 2.76
C 0.14 -1.65 0.39 -8.32 -0.35 -4.60
N 0.50 -2.33 -0.90 2.04 -0.91 3.79
C 1.77 -1.65 -1.36 -3.16 -2.40 -4.93
C 0.85 -3.70 -0.33 0.28 0.13 -4.77
H 0.06 2.51 2.56 0.47 -0.38 0.57
H -1.51 3.32 2.22 2.14 -0.15 -0.96
H -0.08 4.32 2.48 0.35 -0.47 0.08
H 0.95 3.45 0.28 12.21 1.35 -3.00
H -0.59 4.13 -0.02 1.97 -1.29 1.21
H -1.92 2.13 0.03 2.63 -0.81 0.29
H -0.59 2.25 -1.50 -0.56 -0.97 3.75
H -2.52 -0.29 -0.03 -1.54 -0.82 -0.77
H -1.87 0.47 -1.47 -0.41 -0.45 -1.17
H -1.68 -1.52 -1.34 -1.84 1.94 -0.14
H 0.84 -1.27 1.05 1.43 -0.15 1.39
H -0.96 -2.37 0.75 3.75 1.84 -0.02
H 1.48 -0.65 -1.79 0.70 -0.97 0.65
H 2.44 -1.69 -0.60 2.42 0.45 1.98
H 2.06 -2.42 -2.25 -0.10 2.20 1.89
H 1.49 -3.78 0.52 1.20 0.33 0.37
H 1.13 -4.29 -1.28 0.42 0.50 1.74
H -0.04 -4.13 -0.06 -2.08 -0.82 0.72

## C[S@](=O)C[C@@H](N)C#N

Energy above the relaxed shape: 6.61 eV

16
positions, forces
C 1.98 0.13 -1.65 -0.01 0.07 0.09
S 0.45 -0.61 -1.08 -0.11 -0.20 -0.12
O -0.65 0.03 -1.85 0.02 0.05 0.02
C 0.47 0.17 0.55 1.03 0.85 -0.32
C -0.86 -0.01 1.28 6.42 22.66 -0.35
N -1.86 0.87 0.70 -0.66 1.40 -0.39
C -1.15 -1.11 1.30 -10.58 -37.36 1.15
N -1.57 -2.55 1.36 3.56 11.99 -0.47
H 1.88 1.21 -1.62 0.02 0.01 -0.01
H 2.80 -0.21 -1.02 0.01 0.00 -0.01
H 2.12 -0.21 -2.67 -0.02 -0.02 0.01
H 0.65 1.23 0.43 0.03 0.03 -0.01
H 1.28 -0.30 1.11 -0.07 0.00 0.02
H -0.71 0.29 2.32 0.32 0.76 0.42
H -2.76 0.72 1.13 0.00 -0.13 0.02
H -1.95 0.68 -0.30 0.04 -0.12 -0.05